Calculated geometry (gas phase, Å, at the energy minimum)

29
C11H15NOS
C 0.77 3.22 1.37
H 2.03 1.58 2.00
N 0.93 1.62 -0.52
H 0.22 -4.35 -1.67
H 1.82 -0.39 -1.99
C -0.03 -0.57 -0.90
H 0.04 3.47 -0.64
C -0.95 -2.80 -0.74
H -1.87 -1.01 0.06
H 1.85 2.83 3.21
O -1.31 1.36 -0.35
C 0.89 3.02 -0.13
H 2.89 3.11 1.82
H -3.80 -2.23 -0.11
C 1.06 -1.06 -1.61
H 1.81 1.14 -0.51
H -4.17 -3.64 0.88
C -1.04 -1.44 -0.47
H -2.97 -2.47 1.45
C -0.21 0.88 -0.57
S -2.15 -3.98 -0.24
C -3.38 -2.96 0.57
H 1.80 3.49 -0.51
C 1.14 -2.42 -1.89
H 1.98 -2.81 -2.45
C 1.95 2.65 2.14
H 0.69 4.30 1.56
H -0.16 2.77 1.71
C 0.15 -3.29 -1.45

Structure: CCCNC(=O)c1cccc(SC)c1

31
C12H17NO
H -3.87 -2.43 0.67
N 2.89 0.68 -0.24
C 4.46 -1.22 -0.45
H -0.66 -0.81 -0.85
C -0.69 2.25 1.48
O 1.61 -0.35 -1.78
H 4.92 0.89 -0.51
C -2.94 -1.87 0.77
H 4.56 -1.32 0.63
H -2.18 -2.37 0.17
H -3.77 0.63 -1.49
H 2.91 1.03 0.70
C -1.85 1.50 1.31
H -0.70 3.12 2.12
C -0.69 0.03 -0.18
C 4.13 0.21 -0.83
H 3.67 -1.88 -0.79
H 5.40 -1.53 -0.91
C -3.60 -0.39 -1.15
H -3.90 0.03 0.92
H 1.37 2.49 0.94
C 0.48 1.88 0.83
C -1.87 0.38 0.48
C -3.13 -0.43 0.30
C 1.69 0.31 -0.76
H 4.03 0.30 -1.91
C 0.48 0.77 -0.01
H -2.62 -1.90 1.81
H -4.53 -0.95 -1.27
H -2.86 -0.84 -1.81
H -2.75 1.79 1.83

Structure: CCNC(=O)c1cccc(C(C)C)c1

27
C10H14N2O
C 3.11 1.68 -2.30
H 3.75 1.22 -1.54
H 2.23 3.14 -0.99
C -1.64 -0.85 2.91
N -0.37 -0.46 3.52
H 3.71 2.40 -2.86
C -1.96 -2.28 -0.60
H 2.78 0.90 -2.99
C -1.24 -1.37 -1.35
H 1.29 2.81 -2.44
C 0.16 0.66 -1.57
H 1.30 1.22 0.02
H -2.35 -0.04 3.09
H -1.14 -1.46 -2.42
H -0.50 -0.25 4.50
C -0.61 -0.29 -0.71
C -1.48 -1.05 1.42
O -0.02 0.73 -2.77
H 0.29 -1.23 3.47
C 1.91 2.36 -1.67
H -0.30 0.70 1.18
H -2.08 -1.76 3.34
H -2.44 -3.12 -1.09
C -0.74 -0.14 0.67
C -2.08 -2.13 0.78
H -2.65 -2.84 1.36
N 1.07 1.44 -0.93

Structure: CCNC(=O)c1cccc(CN)c1

29
C11H14N2O2
C 1.46 1.58 0.10
C 1.16 -2.68 0.21
C 0.08 -1.94 -0.28
H -0.59 4.10 -0.39
C 2.31 -2.03 0.65
H -3.91 -3.45 -0.45
H -0.94 -3.64 -0.79
H 3.28 -0.12 0.93
H -0.56 1.82 0.16
H -0.35 3.96 2.11
C 1.32 0.09 0.12
C 2.39 -0.65 0.60
C -3.32 -3.22 -1.33
O 2.56 2.12 0.14
C 0.33 3.75 0.07
H 0.49 5.37 1.48
O -2.60 -0.98 -0.90
H 1.41 3.93 1.92
N -1.05 -2.64 -0.74
C 0.48 4.28 1.48
H 1.16 4.08 -0.55
H 1.09 -3.76 0.26
N 0.31 2.29 0.02
C -2.30 -2.16 -0.98
H -3.99 -2.81 -2.09
H -2.87 -4.14 -1.70
H 3.13 -2.62 1.03
C 0.17 -0.55 -0.34
H -0.66 0.01 -0.76

Structure: CCNC(=O)c1cccc(NC(C)=O)c1

23
C9H11NO2
C -0.94 1.26 -1.13
C 1.42 -2.68 0.48
H 2.63 -1.95 -1.14
N 0.65 -1.47 0.68
C -1.95 2.87 0.35
H -0.65 0.93 -2.12
O -1.83 3.34 -1.95
C -1.07 0.80 1.23
H 3.37 -1.76 0.46
H 3.32 -3.35 -0.30
C -0.00 -0.88 -0.35
H 1.54 -3.16 1.45
C -1.56 2.48 -0.93
C -0.68 0.42 -0.05
H 0.83 -3.34 -0.15
H -0.93 0.13 2.07
H -1.52 2.95 -2.77
C -1.70 2.02 1.42
O -0.04 -1.38 -1.47
H 0.82 -0.92 1.50
H -2.44 3.82 0.48
C 2.77 -2.42 -0.17
H -2.02 2.31 2.41

Structure: CCNC(=O)c1cccc(O)c1

24
C9H10N2O3
C 0.88 0.85 -0.16
C 0.11 3.00 -1.03
O 2.05 1.17 -0.30
H -0.76 3.62 -0.83
N -0.15 1.69 -0.45
C -0.05 -3.07 1.32
C 1.45 -1.52 0.26
H 1.92 -3.57 0.65
H 2.41 -1.28 -0.18
H -1.49 -0.01 1.09
H 0.96 3.43 -0.49
N -2.28 -2.33 2.05
H -0.42 2.52 -3.07
C 0.42 2.94 -2.51
C 0.50 -0.50 0.36
H 1.30 2.32 -2.69
C -0.98 -2.05 1.42
O -3.09 -1.41 2.11
H -0.30 -4.05 1.70
C -0.73 -0.77 0.95
H -1.08 1.32 -0.50
H 0.62 3.94 -2.90
C 1.17 -2.79 0.73
O -2.47 -3.45 2.47

Structure: CCNC(=O)c1cccc([N+](=O)[O-])c1